Conformers of CN(c1cc2c(N)ccnc2cc1NN)[C@H]1CC[C@](C=O)(NN)N1, computed (gas phase, atoms numbered as in the SMILES, hydrogens last, from a machine-learned potential, ±0.004 eV)

conformer	shape	ΔE (eV)
1	C1-N2-C3-C4 -27°; C5-C6-N7-H29 -32°; C12-C13-N14-N15 20°; C13-N14-N15-H35 -83°; C1-N2-C16-C17 -60°	0.000
2	C1-N2-C3-C4 100°; C5-C6-N7-H29 -33°; C12-C13-N14-N15 20°; C13-N14-N15-H35 -82°; C1-N2-C16-C17 61°	0.041
3	C1-N2-C3-C4 61°; C5-C6-N7-H29 28°; C12-C13-N14-N15 24°; C13-N14-N15-H35 -82°; C1-N2-C16-C17 175°	0.123
4	C1-N2-C3-C4 -38°; C5-C6-N7-H29 32°; C12-C13-N14-N15 -20°; C13-N14-N15-H35 77°; C1-N2-C16-C17 -63°	0.149
5	C1-N2-C3-C4 96°; C5-C6-N7-H29 -166°; C12-C13-N14-N15 19°; C13-N14-N15-H35 -151°; C1-N2-C16-C17 62°	0.221